# Bonds broken and formed (calculated, gas phase, 298.15 K, bond dissociation enthalpies in kJ/mol, ±2 kJ/mol)

CCOc1cc(CC)ncn1 + hydrogen chloride (Cl) → CCOc1cc(C(C)Cl)ncn1 + hydrogen ([H][H])
Broken: C-H in CCOc1cc(CC)ncn1 373, Cl-H in hydrogen chloride (Cl) 431
Formed: C-Cl in CCOc1cc(C(C)Cl)ncn1 307, H-H in hydrogen ([H][H]) 435
ΔH = 804 - 742 = 62 kJ/mol

CCOc1cc(F)n[nH]1 + hydrogen ([H][H]) → Oc1cc(F)n[nH]1 + ethane (CC)
Broken: O-C in CCOc1cc(F)n[nH]1 245, H-H in hydrogen ([H][H]) 435
Formed: O-H in Oc1cc(F)n[nH]1 323, C-H in ethane (CC) 423
ΔH = 680 - 746 = -66 kJ/mol